**Bonds broken and formed, computed (gas phase, 298.15 K, bond dissociation enthalpies in kJ/mol, ±2 kJ/mol)**

COC(=O)c1nnns1 + hydrogen chloride, Cl → chloromethane, CCl + O=C(O)c1nnns1: ΔH -9.6 kJ/mol
  broken: C-O in COC(=O)c1nnns1 381.9, Cl-H in hydrogen chloride, Cl 431.1
  formed: C-Cl in chloromethane, CCl 349.7, O-H in O=C(O)c1nnns1 472.9

O=C(NC(CO)C(F)(F)F)c1ccccc1 + hydrogen sulfide, S → OCS + O=C(NCC(F)(F)F)c1ccccc1: ΔH 25.3 kJ/mol
  broken: C-C in O=C(NC(CO)C(F)(F)F)c1ccccc1 343.8, S-H in hydrogen sulfide, S 380.5
  formed: C-S in OCS 304.6, C-H in O=C(NCC(F)(F)F)c1ccccc1 394.4